Isomers of C2H6BrNO3S (computed, gas phase, 298.15 K, ±0.016 eV)

isomer,relative enthalpy (eV)
O=S(=O)(CBr)NCO,0.000
O=S(=O)(CO)NCBr,0.014